Calculated geometry and vibrations of c1ccc(Cc2ccc3ccncc3c2)cc1, C16H13N (gas phase, Å, at the energy minimum):

30
c1ccc(Cc2ccc3ccncc3c2)cc1 C16H13N
C 0.5802 3.8562 -2.3490
C 1.2497 4.1525 -1.1689
C 1.6322 3.1272 -0.3079
C 1.3528 1.7980 -0.6143
C 1.7833 0.6822 0.3096
C 0.6621 -0.2643 0.6497
C -0.4978 0.2356 1.3003
C -1.5443 -0.5850 1.6239
C -1.4938 -1.9650 1.3033
C -2.5317 -2.8792 1.5922
C -2.3892 -4.1931 1.2307
N -1.2924 -4.6914 0.5991
C -0.3224 -3.8487 0.3299
C -0.3480 -2.4686 0.6508
C 0.7230 -1.5975 0.3342
C 0.6735 1.5110 -1.7996
C 0.2923 2.5306 -2.6620
H 0.2821 4.6497 -3.0192
H 1.4742 5.1791 -0.9153
H 2.1536 3.3629 0.6112
H 2.1837 1.1202 1.2263
H 2.5963 0.1176 -0.1512
H -0.5481 1.2921 1.5317
H -2.4211 -0.1908 2.1201
H -3.4305 -2.5425 2.0907
H -3.1703 -4.9107 1.4406
H 0.5491 -4.2532 -0.1742
H 1.5970 -1.9999 -0.1646
H 0.4366 0.4826 -2.0413
H -0.2322 2.2924 -3.5767

Vibrational wavenumbers, cm⁻¹: 16, 21, 48, 122, 179, 190, 230, 280, 314, 394, 398, 410, 456, 482, 502, 515, 520, 606, 628, 658, 666, 709, 728, 766, 792, 798, 803, 831, 860, 864, 888, 901, 926, 952, 957, 979, 984, 988, 993, 1006, 1019, 1050, 1055, 1100, 1160, 1172, 1173, 1188, 1200, 1210, 1226, 1238, 1280, 1296, 1307, 1342, 1363, 1370, 1392, 1430, 1456, 1480, 1483, 1491, 1533, 1542, 1615, 1633, 1635, 1653, 1681, 3034, 3078, 3145, 3164, 3170, 3172, 3172, 3180, 3187, 3190, 3196, 3198, 3208
Zero-point energy: 641 kJ/mol
Entropy at 298.15 K (vibrations below 60 cm^-1 counted as 60): 470.7 J/(mol K)
Rotational constants (GHz): 1.414, 0.217, 0.215